Computed reaction enthalpies from bond strengths (isolated molecules, 298.15 K, bond dissociation enthalpies in kJ/mol, ±2 kJ/mol)

CSC(N)C(=O)OCC1CC1 + C → CCOC(=O)C(N)SC + C1CC1
Broken: C-C in CSC(N)C(=O)OCC1CC1 415, C-H in C 438
Formed: C-C in CCOC(=O)C(N)SC 380, C-H in C1CC1 455
ΔH = 853 - 835 = 18 kJ/mol